Distorted molecules, calculated positions (Å) and forces (eV/Å, ±0.009). Atoms in the order of the SMILES, hydrogens last

**COC(=O)[C@@H](CCC(=O)O)C(=O)O**

Energy above the relaxed shape: 0.581 eV

| atom | x (Å) | y (Å) | z (Å) | Fx (eV/Å) | Fy (eV/Å) | Fz (eV/Å) |
| --- | --- | --- | --- | --- | --- | --- |
| C1 | -2.885 | 1.501 | 2.092 | -0.280 | 1.968 | -0.473 |
| O2 | -1.952 | 1.318 | 1.036 | 0.504 | -0.563 | -0.080 |
| C3 | -1.072 | 0.335 | 1.278 | -0.576 | -1.187 | 1.944 |
| O4 | -1.051 | -0.320 | 2.316 | -0.065 | 1.095 | -1.370 |
| C5 | -0.156 | 0.096 | 0.139 | 0.839 | 0.841 | -0.746 |
| C6 | 0.800 | -1.067 | 0.405 | 0.802 | 1.499 | -0.432 |
| C7 | 1.726 | -1.328 | -0.756 | 0.163 | -0.108 | -1.846 |
| C8 | 2.696 | -0.161 | -1.086 | -2.035 | -5.828 | -1.738 |
| O9 | 2.813 | 0.776 | -0.438 | 0.834 | 4.827 | 2.793 |
| O10 | 3.414 | -0.454 | -2.178 | 0.522 | 0.781 | -0.280 |
| C11 | -0.962 | -0.179 | -1.103 | -1.202 | -1.718 | 0.969 |
| O12 | -1.797 | -1.057 | -1.181 | 0.280 | 0.199 | 0.294 |
| O13 | -0.664 | 0.557 | -2.131 | 2.828 | 2.459 | 1.512 |
| H14 | -3.494 | 0.653 | 2.256 | -0.382 | -0.963 | 0.131 |
| H15 | -2.375 | 1.808 | 2.988 | 0.169 | -0.132 | 0.387 |
| H16 | -3.501 | 2.344 | 1.748 | 0.121 | -0.389 | 0.182 |
| H17 | 0.409 | 1.036 | -0.032 | -0.210 | -0.562 | 0.124 |
| H18 | 1.393 | -0.824 | 1.277 | -0.008 | 0.024 | 0.245 |
| H19 | 0.251 | -1.936 | 0.596 | -0.906 | -1.247 | 0.409 |
| H20 | 1.150 | -1.572 | -1.724 | 0.900 | 0.209 | 1.415 |
| H21 | 2.370 | -2.196 | -0.529 | -0.309 | 0.254 | -0.245 |
| H22 | 3.979 | 0.333 | -2.265 | 0.120 | -0.347 | -0.355 |
| H23 | -1.171 | 0.280 | -2.828 | -2.105 | -1.115 | -2.840 |

**C=CC/C=C/C=C\c1ccc(C)cc1**

Energy above the relaxed shape: 0.372 eV

| atom | x (Å) | y (Å) | z (Å) | Fx (eV/Å) | Fy (eV/Å) | Fz (eV/Å) |
| --- | --- | --- | --- | --- | --- | --- |
| C1 | 3.290 | 1.254 | 4.764 | 0.020 | -0.021 | 0.002 |
| C2 | 2.367 | 1.209 | 3.806 | -0.005 | -0.017 | -0.012 |
| C3 | 2.233 | 0.092 | 2.810 | -0.015 | 0.011 | 0.004 |
| C4 | 2.425 | 0.574 | 1.403 | -0.014 | -0.005 | -0.009 |
| C5 | 1.483 | 0.510 | 0.452 | -0.162 | -0.069 | 0.014 |
| C6 | 1.672 | 1.024 | -0.892 | -5.279 | -3.274 | 0.968 |
| C7 | 0.811 | 0.914 | -1.922 | -0.096 | -0.080 | 0.079 |
| C8 | -0.462 | 0.179 | -1.941 | -0.015 | 0.011 | -0.040 |
| C9 | -0.620 | -1.074 | -1.341 | -0.023 | 0.024 | -0.013 |
| C10 | -1.839 | -1.739 | -1.392 | 0.028 | 0.002 | 0.009 |
| C11 | -2.939 | -1.183 | -2.042 | -0.025 | 0.006 | -0.013 |
| C12 | -4.265 | -1.888 | -2.065 | -0.014 | 0.021 | -0.017 |
| C13 | -2.775 | 0.055 | -2.664 | -0.008 | 0.009 | -0.005 |
| C14 | -1.557 | 0.720 | -2.623 | 0.009 | -0.021 | 0.006 |
| H15 | 4.009 | 0.453 | 4.885 | -0.016 | 0.021 | -0.002 |
| H16 | 3.348 | 2.084 | 5.453 | 0.003 | 0.004 | 0.000 |
| H17 | 1.661 | 2.027 | 3.703 | 0.000 | -0.002 | -0.002 |
| H18 | 1.243 | -0.363 | 2.895 | 0.016 | 0.010 | -0.001 |
| H19 | 2.969 | -0.680 | 3.046 | 0.007 | 0.002 | 0.005 |
| H20 | 3.391 | 1.011 | 1.167 | 0.026 | 0.006 | 0.000 |
| H21 | 0.518 | 0.081 | 0.700 | 0.024 | -0.002 | 0.018 |
| H22 | 2.475 | 1.519 | -1.039 | 5.484 | 3.391 | -1.012 |
| H23 | 1.058 | 1.439 | -2.838 | 0.017 | 0.014 | -0.018 |
| H24 | 0.226 | -1.544 | -0.860 | 0.012 | -0.008 | 0.004 |
| H25 | -1.932 | -2.713 | -0.930 | -0.005 | -0.007 | 0.004 |
| H26 | -4.139 | -2.964 | -1.961 | 0.003 | -0.017 | 0.003 |
| H27 | -4.899 | -1.548 | -1.244 | 0.002 | -0.002 | -0.006 |
| H28 | -4.798 | -1.694 | -2.995 | 0.014 | -0.002 | 0.023 |
| H29 | -3.609 | 0.501 | -3.192 | 0.010 | -0.012 | 0.006 |
| H30 | -1.450 | 1.675 | -3.121 | 0.001 | 0.006 | 0.006 |

**C#CC[C@@H](Br)SC**

Energy above the relaxed shape: 2.265 eV

| atom | x (Å) | y (Å) | z (Å) | Fx (eV/Å) | Fy (eV/Å) | Fz (eV/Å) |
| --- | --- | --- | --- | --- | --- | --- |
| C1 | -2.021 | 1.964 | 1.327 | -4.866 | 0.271 | 2.220 |
| C2 | -1.111 | 1.809 | 0.564 | -1.894 | -0.043 | 0.939 |
| C3 | -0.038 | 1.586 | -0.268 | 0.201 | -1.206 | -6.408 |
| C4 | 0.301 | 0.154 | -0.656 | -3.514 | -3.539 | 0.225 |
| Br5 | 1.654 | -0.100 | -1.944 | 0.801 | 0.672 | -1.235 |
| S6 | 0.827 | -0.731 | 0.810 | -0.276 | -0.362 | 0.836 |
| C7 | 0.791 | -2.455 | 0.262 | 2.938 | 3.323 | -4.851 |
| H8 | -3.130 | 2.030 | 1.883 | 4.045 | -0.126 | -1.754 |
| H9 | 0.820 | 1.822 | 0.195 | 3.269 | 2.077 | 1.251 |
| H10 | -0.135 | 1.986 | -1.406 | 0.180 | 0.225 | 2.903 |
| H11 | -0.640 | -0.456 | -1.121 | 2.014 | 1.682 | 1.128 |
| H12 | -0.165 | -2.744 | 0.015 | -1.962 | -0.648 | -0.868 |
| H13 | 1.622 | -2.552 | -0.652 | -2.506 | 0.103 | 2.070 |
| H14 | 1.162 | -3.012 | 0.986 | 1.571 | -2.432 | 3.546 |

**CCc1nccc(CN)n1**

Energy above the relaxed shape: 3.257 eV

| atom | x (Å) | y (Å) | z (Å) | Fx (eV/Å) | Fy (eV/Å) | Fz (eV/Å) |
| --- | --- | --- | --- | --- | --- | --- |
| C1 | -0.969 | 1.109 | 2.561 | -0.099 | -0.070 | 0.242 |
| C2 | -0.386 | 1.875 | 1.375 | -1.269 | 3.242 | 3.454 |
| C3 | -0.739 | 1.300 | 0.190 | 10.965 | -6.958 | 0.980 |
| N4 | -1.503 | 1.198 | -0.665 | -8.396 | 2.112 | -5.223 |
| C5 | -1.552 | 0.410 | -1.739 | 0.539 | -1.739 | -1.734 |
| C6 | -0.571 | -0.524 | -2.027 | -1.998 | 1.162 | -0.388 |
| C7 | 0.491 | -0.615 | -1.136 | 1.050 | 1.480 | 2.904 |
| C8 | 1.637 | -1.580 | -1.335 | 0.061 | -0.099 | -0.034 |
| N9 | 2.050 | -2.300 | -0.141 | 0.094 | -0.074 | -0.029 |
| N10 | 0.554 | 0.166 | -0.054 | -0.817 | 0.182 | -0.472 |
| H11 | -0.407 | 0.192 | 2.736 | 0.005 | 0.025 | -0.108 |
| H12 | -2.008 | 0.843 | 2.370 | 0.014 | 0.008 | 0.033 |
| H13 | -0.932 | 1.711 | 3.467 | 0.029 | 0.010 | -0.031 |
| H14 | 0.653 | 2.132 | 1.576 | -0.078 | -0.361 | -0.736 |
| H15 | -0.950 | 2.788 | 1.203 | -0.027 | 1.046 | 1.200 |
| H16 | -2.413 | 0.534 | -2.387 | 0.082 | 0.008 | 0.074 |
| H17 | -0.630 | -1.155 | -2.901 | -0.103 | 0.062 | -0.039 |
| H18 | 1.374 | -2.297 | -2.113 | 0.008 | -0.069 | -0.028 |
| H19 | 2.491 | -1.010 | -1.703 | 0.003 | -0.022 | -0.017 |
| H20 | 1.290 | -2.884 | 0.185 | -0.006 | 0.020 | -0.007 |
| H21 | 2.220 | -1.627 | 0.596 | -0.057 | 0.034 | -0.039 |